Vibrations, calculated (gas phase, harmonic)

N[C@H]1C=C(C(F)F)C1, C5H7F2N

Frequencies (harmonic, cm-1): 56, 89, 173, 209, 302, 361, 409, 497, 549, 597, 748, 782, 840, 878, 927, 966, 1013, 1085, 1090, 1113, 1133, 1193, 1207, 1243, 1261, 1338, 1374, 1398, 1422, 1482, 1658, 1692, 3062, 3072, 3103, 3121, 3204, 3501, 3592
Zero-point energy: 3.207 eV
Entropy at 298.15 K (vibrations below 60 cm^-1 counted as 60): 368.4 J/(mol K)
Rotational constants (GHz): 4.973, 1.082, 1.048

N[C@H]1C=C(F)C1, C4H6FN

Frequencies (harmonic, cm-1): 140, 302, 330, 450, 462, 477, 659, 780, 828, 856, 926, 990, 1003, 1086, 1117, 1172, 1203, 1242, 1259, 1341, 1419, 1485, 1653, 1704, 3063, 3076, 3122, 3247, 3498, 3591
Zero-point energy: 2.633 eV
Entropy at 298.15 K (vibrations below 60 cm^-1 counted as 60): 313.6 J/(mol K)
Rotational constants (GHz): 9.744, 2.375, 2.117

N[C@H]1C=C(O)C1, C4H7NO

Frequencies (harmonic, cm-1): 136, 261, 326, 393, 457, 478, 482, 669, 779, 819, 863, 958, 987, 996, 1089, 1106, 1145, 1197, 1237, 1249, 1268, 1410, 1438, 1490, 1657, 1689, 3065, 3074, 3122, 3209, 3487, 3574, 3826
Zero-point energy: 2.972 eV
Entropy at 298.15 K (vibrations below 60 cm^-1 counted as 60): 318.4 J/(mol K)
Rotational constants (GHz): 9.798, 2.413, 2.145

N[C@H]1C=CC1, C4H7N

Frequencies (harmonic, cm-1): 203, 308, 375, 484, 704, 801, 848, 868, 924, 937, 988, 1016, 1078, 1112, 1169, 1196, 1233, 1254, 1327, 1421, 1481, 1608, 1655, 3046, 3062, 3100, 3189, 3218, 3496, 3588
Zero-point energy: 2.832 eV
Entropy at 298.15 K (vibrations below 60 cm^-1 counted as 60): 294.7 J/(mol K)
Rotational constants (GHz): 10.667, 4.776, 3.779

NCC1=C[C@H]([C@H]2CO2)C1, C7H11NO

Frequencies (harmonic, cm-1): 64, 76, 114, 161, 220, 237, 288, 391, 396, 486, 575, 680, 767, 830, 856, 867, 896, 928, 964, 982, 994, 1040, 1064, 1085, 1100, 1134, 1161, 1164, 1182, 1201, 1207, 1225, 1266, 1300, 1326, 1365, 1438, 1444, 1479, 1503, 1531, 1653, 1689, 2965, 3044, 3046, 3053, 3099, 3112, 3118, 3208, 3218, 3508, 3597
Zero-point energy: 4.668 eV
Entropy at 298.15 K (vibrations below 60 cm^-1 counted as 60): 395.3 J/(mol K)
Rotational constants (GHz): 3.673, 0.899, 0.821

NCC1=C[C@H](S)C1, C5H9NS

Frequencies (harmonic, cm-1): 62, 100, 188, 230, 243, 302, 357, 390, 508, 619, 690, 819, 857, 893, 920, 958, 969, 1000, 1031, 1069, 1103, 1176, 1183, 1210, 1226, 1280, 1286, 1345, 1418, 1482, 1504, 1657, 1683, 2692, 2993, 3056, 3058, 3079, 3123, 3201, 3507, 3595
Zero-point energy: 3.599 eV
Entropy at 298.15 K (vibrations below 60 cm^-1 counted as 60): 371.0 J/(mol K)
Rotational constants (GHz): 5.563, 1.042, 1.004